Distorted molecules: computed positions (Å) and forces (eV/Å, ±0.009); atoms in the order of the SMILES, hydrogens last

# CC/N=C/c1cccs1

Energy above the relaxed shape: 4.42 eV

atom x y z Fx Fy Fz
C1 -1.11 1.31 -2.88 3.35 -3.07 -4.41
C2 -1.42 1.31 -1.46 -0.83 -6.30 -0.06
N3 -0.38 1.03 -0.51 -1.23 -3.03 1.60
C4 -0.65 -0.08 0.22 2.72 2.17 -2.05
C5 0.50 -0.58 1.07 -1.64 5.55 -4.48
C6 0.43 -1.55 1.89 0.15 -3.20 2.39
C7 1.67 -1.59 2.61 -10.23 -15.29 5.90
C8 2.42 -0.73 2.36 15.62 8.82 2.03
S9 2.10 0.31 1.23 -3.44 3.09 -4.30
H10 -0.68 0.18 -3.25 -1.45 2.75 0.92
H11 -1.93 1.61 -3.62 1.11 -0.36 1.50
H12 -0.17 1.88 -3.10 -1.04 0.06 0.19
H13 -1.90 2.13 -1.37 -2.66 6.37 1.91
H14 -2.30 0.57 -1.35 1.08 0.56 0.12
H15 -1.56 -0.72 0.03 1.04 0.76 0.51
H16 -0.44 -2.19 1.94 0.26 -0.13 0.35
H17 1.84 -2.50 3.29 -0.06 1.87 -0.85
H18 3.51 -0.57 2.88 -2.74 -0.63 -1.27

# O=C(CCc1ccccc1)/N=C/CCl

Energy above the relaxed shape: 1.39 eV

atom x y z Fx Fy Fz
O1 -2.32 1.72 0.41 0.00 -0.02 -0.01
C2 -2.07 0.70 -0.19 -0.02 0.05 0.01
C3 -2.30 -0.68 0.39 0.07 -0.02 -0.03
C4 -1.46 -0.84 1.66 0.10 0.33 0.12
C5 0.00 -0.61 1.38 -0.81 -4.25 -1.89
C6 0.73 0.43 1.66 -6.37 7.72 6.14
C7 1.95 0.83 1.44 4.64 -0.32 -1.80
C8 2.67 -0.10 0.70 0.94 -0.04 -0.35
C9 2.06 -1.29 0.30 0.06 -0.03 -0.03
C10 0.74 -1.54 0.64 -0.26 -0.90 -0.39
N11 -1.59 0.70 -1.51 0.04 -0.01 0.00
C12 -0.37 0.99 -1.73 -0.04 -0.01 0.01
C13 0.14 1.06 -3.13 0.04 0.03 0.02
Cl14 1.51 -0.06 -3.32 0.00 0.00 0.00
H15 -3.36 -0.78 0.62 0.01 -0.01 0.02
H16 -2.04 -1.44 -0.35 -0.01 0.01 0.01
H17 -1.81 -0.13 2.41 0.03 0.05 0.02
H18 -1.61 -1.85 2.06 0.07 0.01 -0.01
H19 0.05 1.31 2.33 1.80 -2.33 -1.76
H20 2.41 1.76 1.75 -0.40 -0.05 0.12
H21 3.70 0.10 0.43 0.08 -0.08 -0.08
H22 2.62 -2.01 -0.28 -0.01 0.01 0.01
H23 0.27 -2.46 0.33 0.07 -0.11 -0.08
H24 0.34 1.20 -0.93 -0.01 0.01 -0.02
H25 -0.64 0.78 -3.83 -0.02 -0.01 -0.02
H26 0.51 2.06 -3.36 -0.01 -0.01 0.00

# CC#CC[C@](C)(N)C#N

Energy above the relaxed shape: 6.83 eV

atom x y z Fx Fy Fz
C1 0.43 2.81 2.27 0.10 -1.05 2.74
C2 0.42 1.62 1.55 1.97 -10.72 -3.00
C3 0.52 0.32 1.18 -0.85 16.47 7.27
C4 0.64 -0.78 0.53 4.40 -4.93 -6.65
C5 -0.12 -0.78 -0.71 -4.77 -2.89 -5.27
C6 -0.14 -2.07 -1.48 3.31 -7.52 -1.65
N7 0.23 0.04 -1.76 4.98 9.10 1.22
C8 -1.58 -0.60 -0.69 -5.62 1.03 4.00
N9 -2.75 -0.43 -0.43 4.39 -0.66 -1.50
H10 0.52 3.62 1.73 1.27 4.03 -3.59
H11 -0.55 2.96 2.51 -3.11 0.26 1.46
H12 0.98 3.06 3.18 0.52 -1.20 0.04
H13 1.72 -1.15 0.18 -1.51 1.42 0.54
H14 0.40 -1.63 0.97 -1.78 -3.91 2.80
H15 -0.42 -3.00 -0.82 -0.02 1.67 -1.07
H16 -0.69 -2.32 -2.61 1.30 1.67 3.51
H17 1.12 -2.47 -1.73 -3.45 1.56 0.61
H18 -0.17 0.33 -2.68 -0.58 -1.22 1.59
H19 0.41 1.08 -1.12 -0.55 -3.12 -3.05